**Conformers (computed, isolated molecules, atoms numbered as in the SMILES, hydrogens last, from a machine-learned potential, ±0.1 kcal/mol)**

C=CC(=O)OC[C@@H]1CO1

conformer  shape                                                                     energy above the lowest (kcal/mol)
1          C1-C2-C3-O4 2°; C2-C3-O5-C6 180°; C3-O5-C6-C7 80°; O5-C6-C7-C8 147°       0.00
2          C1-C2-C3-O4 0°; C2-C3-O5-C6 180°; C3-O5-C6-C7 86°; O5-C6-C7-C8 -101°      0.03
3          C1-C2-C3-O4 0°; C2-C3-O5-C6 -180°; C3-O5-C6-C7 179°; O5-C6-C7-C8 151°     0.19
4          C1-C2-C3-O4 -174°; C2-C3-O5-C6 -179°; C3-O5-C6-C7 80°; O5-C6-C7-C8 148°   0.45
5          C1-C2-C3-O4 -178°; C2-C3-O5-C6 -179°; C3-O5-C6-C7 86°; O5-C6-C7-C8 -101°  0.56

C[C@@H](c1c[nH]nn1)c1ccccc1NCc1ccncn1

conformer  shape                                                                                                                                  energy above the lowest (kcal/mol)
1          C1-C2-C3-C4 38°; C1-C2-C8-C9 -21°; C12-C13-N14-C15 -11°; C13-N14-C15-C16 80°; N14-C15-C16-C17 12°; hydrogen bond N14-H···N7 2.03 Å     0.00
2          C1-C2-C3-C4 35°; C1-C2-C8-C9 -22°; C12-C13-N14-C15 -10°; C13-N14-C15-C16 79°; N14-C15-C16-C17 20°; hydrogen bond N14-H···N7 2.02 Å     0.05
3          C1-C2-C3-C4 -128°; C1-C2-C8-C9 118°; C12-C13-N14-C15 13°; C13-N14-C15-C16 62°; N14-C15-C16-C17 34°; hydrogen bond N14-H···N7 1.98 Å    0.59
4          C1-C2-C3-C4 33°; C1-C2-C8-C9 -23°; C12-C13-N14-C15 -5°; C13-N14-C15-C16 -179°; N14-C15-C16-C17 -1°; hydrogen bond N14-H···N7 2.01 Å    1.27
5          C1-C2-C3-C4 159°; C1-C2-C8-C9 111°; C12-C13-N14-C15 22°; C13-N14-C15-C16 157°; N14-C15-C16-C17 156°; hydrogen bond N14-H···N21 2.09 Å  1.58

NC[C@@H](CCO)c1ccccc1

conformer  shape                                                                                                                    energy above the lowest (kcal/mol)
1          H13-N1-C2-C3 64°; N1-C2-C3-C4 74°; C2-C3-C4-C5 -68°; C3-C4-C5-O6 76°; C4-C5-O6-H22 -66°; hydrogen bond O6-H···N1 1.86 Å  0.00
2          H13-N1-C2-C3 77°; N1-C2-C3-C4 84°; C2-C3-C4-C5 -48°; C3-C4-C5-O6 -53°; C4-C5-O6-H22 78°; hydrogen bond O6-H···N1 2.01 Å  0.84
3          H13-N1-C2-C3 63°; N1-C2-C3-C4 174°; C2-C3-C4-C5 -176°; C3-C4-C5-O6 61°; C4-C5-O6-H22 -176°                               1.60
4          H13-N1-C2-C3 70°; N1-C2-C3-C4 65°; C2-C3-C4-C5 -169°; C3-C4-C5-O6 61°; C4-C5-O6-H22 62°                                  2.38
5          H13-N1-C2-C3 -62°; N1-C2-C3-C4 -179°; C2-C3-C4-C5 -59°; C3-C4-C5-O6 -55°; C4-C5-O6-H22 -177°                             2.75

CC(=O)[C@@H]1NC[C@@H]1Cc1cnc2ccccc2c1

conformer  shape                                                    energy above the lowest (kcal/mol)
1          C1-C2-C4-N5 -171°; C6-C7-C8-C9 65°; C7-C8-C9-C10 78°     0.00
2          C1-C2-C4-N5 -158°; C6-C7-C8-C9 -171°; C7-C8-C9-C10 122°  0.49
3          C1-C2-C4-N5 -171°; C6-C7-C8-C9 64°; C7-C8-C9-C10 -159°   0.99
4          C1-C2-C4-N5 -18°; C6-C7-C8-C9 73°; C7-C8-C9-C10 -101°    1.09
5          C1-C2-C4-N5 -18°; C6-C7-C8-C9 -55°; C7-C8-C9-C10 -109°   2.27

CC(=O)[C@@H]1NC[C@H]1Cc1cnc2ccccc2c1

conformer  shape                                                  energy above the lowest (kcal/mol)
1          C1-C2-C4-N5 -177°; C6-C7-C8-C9 167°; C7-C8-C9-C10 73°  0.00
2          C1-C2-C4-N5 -7°; C6-C7-C8-C9 56°; C7-C8-C9-C10 88°     2.42
3          C1-C2-C4-N5 55°; C6-C7-C8-C9 176°; C7-C8-C9-C10 93°    2.42
4          C1-C2-C4-N5 8°; C6-C7-C8-C9 -71°; C7-C8-C9-C10 -78°    2.43
5          C1-C2-C4-N5 8°; C6-C7-C8-C9 -71°; C7-C8-C9-C10 88°     2.44

C=Cc1csc(C2CC2)n1

conformer  shape                                energy above the lowest (kcal/mol)
1          C1-C2-C3-C4 180°; S5-C6-C7-C8 -145°  0.00
2          C1-C2-C3-C4 -19°; S5-C6-C7-C8 -148°  1.64